Vibrations (computed, gas phase, harmonic):

C[Si](C)(C)OB(O)[C@@H]1CCOO1, C6H15BO4Si:

Harmonic vibrations (cm^-1): 37, 46, 71, 78, 105, 136, 146, 159, 164, 173, 200, 206, 215, 263, 288, 327, 352, 479, 549, 592, 631, 675, 681, 698, 701, 702, 726, 774, 778, 823, 840, 871, 873, 874, 902, 965, 987, 1026, 1050, 1090, 1107, 1226, 1244, 1261, 1286, 1292, 1296, 1299, 1340, 1369, 1407, 1437, 1454, 1462, 1463, 1466, 1472, 1482, 1501, 1522, 3028, 3029, 3031, 3041, 3048, 3070, 3104, 3110, 3113, 3116, 3117, 3132, 3133, 3137, 3852
Zero-point energy: 5.933 eV
Entropy at 298.15 K (vibrations below 60 cm^-1 counted as 60): 520.5 J/(mol K)
Rotational constants (GHz): 1.131, 0.591, 0.482

COC(=O)c1oc(C#CCl)nc1O, C7H4ClNO4:

Harmonic vibrations (cm^-1): 48, 56, 83, 121, 128, 154, 202, 252, 278, 297, 324, 343, 360, 430, 456, 494, 636, 675, 695, 732, 746, 785, 826, 896, 1000, 1030, 1146, 1186, 1203, 1242, 1272, 1326, 1436, 1475, 1498, 1507, 1525, 1573, 1654, 1726, 2295, 3072, 3156, 3191, 3631
Zero-point energy: 2.923 eV
Entropy at 298.15 K (vibrations below 60 cm^-1 counted as 60): 464.4 J/(mol K)
Rotational constants (GHz): 1.504, 0.284, 0.239

[SiH3]COCOC[C@@H]1CO1, C5H12O3Si:

Harmonic vibrations (cm^-1): 26, 45, 90, 112, 151, 171, 211, 241, 282, 364, 392, 526, 569, 600, 653, 782, 791, 869, 886, 938, 942, 952, 956, 960, 978, 1036, 1088, 1108, 1132, 1160, 1167, 1187, 1200, 1250, 1284, 1305, 1311, 1348, 1422, 1441, 1449, 1491, 1505, 1518, 1531, 2252, 2260, 2267, 2993, 3011, 3028, 3063, 3073, 3088, 3124, 3133, 3228
Zero-point energy: 4.584 eV
Entropy at 298.15 K (vibrations below 60 cm^-1 counted as 60): 432.6 J/(mol K)
Rotational constants (GHz): 2.035, 0.794, 0.638

O=C(CCO)c1cccc(CO)c1, C10H12O3:

Harmonic vibrations (cm^-1): 26, 38, 58, 115, 144, 167, 181, 252, 265, 301, 319, 404, 414, 440, 482, 502, 534, 572, 637, 683, 706, 741, 809, 854, 897, 934, 950, 960, 985, 1005, 1016, 1040, 1068, 1078, 1105, 1117, 1180, 1189, 1205, 1215, 1249, 1291, 1315, 1347, 1373, 1395, 1402, 1420, 1433, 1450, 1480, 1511, 1513, 1523, 1635, 1653, 1727, 3031, 3033, 3036, 3083, 3098, 3108, 3185, 3191, 3198, 3210, 3804, 3834
Zero-point energy: 5.586 eV
Entropy at 298.15 K (vibrations below 60 cm^-1 counted as 60): 467.1 J/(mol K)
Rotational constants (GHz): 1.946, 0.358, 0.314

C[C@@H]1C[C@@H](NC(=O)[C@@H]2CCC[C@H](Cl)C2)C[C@H]1COc1ccccc1, C20H28ClNO2:

Harmonic vibrations (cm^-1): 19, 29, 34, 44, 52, 66, 77, 87, 116, 133, 150, 158, 174, 198, 238, 250, 257, 265, 286, 297, 309, 323, 345, 368, 412, 421, 436, 441, 453, 482, 512, 514, 517, 597, 620, 623, 694, 705, 741, 755, 763, 767, 779, 793, 822, 833, 838, 860, 870, 878, 887, 899, 900, 932, 942, 956, 969, 980, 996, 999, 1006, 1015, 1031, 1034, 1049, 1054, 1058, 1064, 1076, 1088, 1104, 1116, 1135, 1146, 1150, 1155, 1172, 1174, 1195, 1199, 1208, 1238, 1244, 1250, 1262, 1274, 1280, 1288, 1292, 1300, 1311, 1318, 1326, 1332, 1347, 1352, 1356, 1359, 1363, 1373, 1379, 1386, 1391, 1401, 1414, 1421, 1425, 1485, 1487, 1491, 1493, 1496, 1499, 1505, 1509, 1510, 1515, 1529, 1545, 1637, 1650, 1742, 3008, 3015, 3020, 3028, 3039, 3040, 3041, 3046, 3054, 3055, 3060, 3063, 3069, 3083, 3094, 3096, 3099, 3103, 3103, 3105, 3110, 3118, 3180, 3191, 3198, 3211, 3223, 3615
Zero-point energy: 12.332 eV
Entropy at 298.15 K (vibrations below 60 cm^-1 counted as 60): 660.3 J/(mol K)
Rotational constants (GHz): 0.308, 0.173, 0.136

OCC/N=C\C=C/S, C5H9NOS:

Harmonic vibrations (cm^-1): 24, 48, 100, 156, 163, 190, 270, 344, 470, 492, 511, 533, 688, 727, 753, 850, 910, 940, 964, 989, 1030, 1105, 1111, 1113, 1226, 1239, 1266, 1363, 1382, 1389, 1429, 1442, 1467, 1515, 1612, 1678, 2730, 3010, 3014, 3066, 3104, 3104, 3193, 3211, 3781
Zero-point energy: 3.701 eV
Entropy at 298.15 K (vibrations below 60 cm^-1 counted as 60): 406.4 J/(mol K)
Rotational constants (GHz): 6.955, 0.542, 0.513